**Computed geometry and vibrations (isolated molecules, Å, at the energy minimum)**

N#CCCC(=S)OCc1ccc(Cl)cc1, C11H10ClNOS

25
N#CCCC(=S)OCc1ccc(Cl)cc1 C11H10ClNOS
Cl -1.48 -1.10 5.24
C 0.10 -1.29 -0.54
H 0.15 -2.93 3.82
C -1.09 -0.20 1.38
C -0.19 -2.17 3.13
C -1.01 -1.15 3.58
H 0.82 -3.00 1.43
C -0.65 2.53 -1.79
H -2.09 0.64 3.09
C 0.18 -2.20 1.79
H 0.08 2.21 -3.72
C 1.58 1.58 -2.31
C 1.05 0.18 -2.15
H 0.76 -2.12 -0.76
H 2.35 1.59 -3.07
O 0.78 -0.06 -0.87
H -1.43 0.58 0.70
H 2.01 1.92 -1.36
H -0.77 -1.36 -1.19
C -0.27 -1.22 0.91
S 0.79 -0.83 -3.40
C 0.46 2.53 -2.75
H 0.84 3.54 -2.84
C -1.46 -0.15 2.71
N -1.52 2.49 -1.02

Frequencies (harmonic, cm-1): 32, 34, 43, 50, 74, 132, 156, 171, 186, 253, 270, 316, 356, 370, 394, 415, 440, 517, 528, 541, 641, 663, 686, 714, 758, 829, 834, 851, 867, 928, 963, 986, 995, 1007, 1013, 1036, 1064, 1119, 1128, 1176, 1201, 1235, 1241, 1247, 1259, 1314, 1331, 1337, 1362, 1382, 1410, 1443, 1478, 1486, 1500, 1536, 1624, 1652, 2298, 3058, 3072, 3080, 3112, 3124, 3148, 3182, 3184, 3214, 3215
Zero-point energy: 117.6 kcal/mol
Entropy at 298.15 K (vibrations below 60 cm^-1 counted as 60): 513.7 J/(mol K)
Rotational constants (GHz): 1.019, 0.208, 0.181

N#CCCOC(=S)CC#N, C6H6N2OS

16
N#CCCOC(=S)CC#N C6H6N2OS
H -2.19 -1.57 1.32
H 0.53 1.61 -0.59
H 1.36 -1.13 -1.67
H 2.28 -0.18 -0.51
C -0.65 -1.09 2.64
C 1.59 -0.12 -1.35
H -2.55 -0.21 2.39
S -2.16 1.62 0.31
N 0.23 -1.40 3.32
C -1.34 0.28 0.70
C 2.25 0.59 -2.45
H -0.39 0.67 -1.76
N 2.74 1.17 -3.32
O -0.24 -0.17 0.12
C 0.32 0.61 -0.94
C -1.77 -0.68 1.79

Frequencies (harmonic, cm-1): 29, 48, 79, 85, 120, 202, 223, 272, 347, 367, 375, 427, 494, 557, 636, 797, 807, 924, 948, 966, 1062, 1087, 1091, 1204, 1233, 1241, 1298, 1312, 1317, 1379, 1428, 1460, 1486, 1516, 2304, 2305, 3066, 3071, 3080, 3119, 3139, 3150
Zero-point energy: 71.5 kcal/mol
Entropy at 298.15 K (vibrations below 60 cm^-1 counted as 60): 436.6 J/(mol K)
Rotational constants (GHz): 1.650, 0.591, 0.451

N#CCCOC(=S)CC(=O)O, C6H7NO3S

18
N#CCCOC(=S)CC(=O)O C6H7NO3S
C -1.42 -0.35 1.41
H -2.65 2.43 2.34
H 1.01 -1.69 -1.53
C -0.94 -0.86 0.09
H 2.58 0.04 -2.50
C 0.84 -0.62 -1.45
O -1.89 1.75 0.30
H -2.24 -0.96 1.78
H 0.15 -0.32 -2.25
C 2.12 0.17 -1.52
H -0.61 -0.37 2.14
C -1.90 1.08 1.30
S -1.76 -1.90 -0.85
N 3.82 -0.60 0.32
H 1.91 1.24 -1.39
O 0.24 -0.32 -0.19
O -2.35 1.52 2.48
C 3.08 -0.25 -0.49

Frequencies (harmonic, cm-1): 26, 39, 56, 60, 96, 184, 193, 242, 299, 350, 369, 380, 513, 538, 552, 609, 652, 687, 792, 850, 887, 890, 968, 1037, 1079, 1102, 1160, 1188, 1239, 1253, 1282, 1316, 1354, 1376, 1410, 1415, 1456, 1471, 1508, 1823, 2304, 3070, 3074, 3075, 3122, 3132, 3147, 3771
Zero-point energy: 82.1 kcal/mol
Entropy at 298.15 K (vibrations below 60 cm^-1 counted as 60): 456.9 J/(mol K)
Rotational constants (GHz): 1.231, 0.563, 0.450

N#CCCOC(=S)CC(F)(F)F, C6H6F3NOS

18
N#CCCOC(=S)CC(F)(F)F C6H6F3NOS
H 2.50 0.86 0.55
S -0.89 -1.98 -1.51
N 1.85 -0.39 3.37
O 0.20 -0.23 0.14
C -2.05 0.18 -0.23
C -2.06 1.45 -1.05
F -3.15 2.17 -0.78
F -1.00 2.22 -0.80
H 3.44 -0.63 0.67
H 1.33 -1.96 0.25
C 2.46 -0.20 0.83
C 1.44 -0.92 -0.04
H -2.96 -0.36 -0.46
C 2.12 -0.30 2.25
C -0.86 -0.69 -0.52
H 1.73 -0.88 -1.09
F -2.06 1.20 -2.36
H -2.05 0.47 0.82

Frequencies (harmonic, cm-1): 16, 38, 51, 68, 100, 180, 187, 236, 273, 316, 341, 367, 410, 511, 541, 548, 558, 630, 705, 790, 849, 858, 884, 956, 1036, 1062, 1094, 1126, 1185, 1240, 1250, 1280, 1294, 1304, 1348, 1375, 1392, 1415, 1469, 1471, 1509, 2305, 3069, 3076, 3093, 3122, 3131, 3170
Zero-point energy: 76.1 kcal/mol
Entropy at 298.15 K (vibrations below 60 cm^-1 counted as 60): 466.4 J/(mol K)
Rotational constants (GHz): 1.141, 0.468, 0.380